Isomers, computed (isolated molecules, 298.15 K)

C18H23N5 (±1.4 kJ/mol)

| isomer | relative enthalpy (kJ/mol) |
| --- | --- |
| N#Cc1cccc(/N=N/[C@H]2CCC[C@H]3CCC[C@H]4CCN[C@]342)n1 | 17 |
| N#Cc1cccc(/N=N/[C@H]2CCC[C@H]3CCC[C@@H]4CCN[C@]342)n1 | 0 |
| N#Cc1cccc(/N=N/[C@H]2CCC[C@H]3CCC[C@@H]4CCN[C@@]342)n1 | 75 |
| N#Cc1cccc(/N=N/[C@H]2CCC[C@@H]3CCC[C@@H]4CCN[C@@]342)n1 | 8 |

C18H28N2O3Si (±1.4 kJ/mol)

| isomer | relative enthalpy (kJ/mol) |
| --- | --- |
| C[Si](C)(C)[C@H]1C[C@H](NC(=O)c2ccno2)C[C@H]1CC(=O)C1CCC1 | 17 |
| C[Si](C)(C)[C@H]1C[C@H](NC(=O)c2ccno2)C[C@@H]1CC(=O)C1CCC1 | 6 |
| C[Si](C)(C)[C@H]1C[C@@H](NC(=O)c2ccno2)C[C@H]1CC(=O)C1CCC1 | 15 |
| C[Si](C)(C)[C@H]1C[C@@H](NC(=O)c2ccno2)C[C@@H]1CC(=O)C1CCC1 | 0 |

C6H12N2O2 (±1.9 kJ/mol)

| isomer | relative enthalpy (kJ/mol) |
| --- | --- |
| CC(=O)CC[C@H](N)C(N)=O | 0 |
| NCOC(=O)NCC1CC1 | 100 |
| C=CCNC(=O)[C@H](N)CO | 100 |

C7H8O (±0.8 kJ/mol)

| isomer | relative enthalpy (kJ/mol) |
| --- | --- |
| C#C/C=C/C(=O)CC | 0 |
| C#C/C=C\C(=O)CC | 7 |

C6H11OP (±1.5 kJ/mol)

| isomer | relative enthalpy (kJ/mol) |
| --- | --- |
| C=CCC(=O)P(C)C | 21 |
| C/C(C=O)=C\P(C)C | 0 |
| CC(=C=O)CP(C)C | 24 |

C6H8O3 (±1.7 kJ/mol)

| isomer | relative enthalpy (kJ/mol) |
| --- | --- |
| COC(=O)[C@H]1C[C@@H]1C=O | 104 |
| O=C(O)/C(=C\O)C1CC1 | 75 |
| CC(=O)[C@H]1CCOC1=O | 0 |
| O=C[C@H]1CC[C@@H]1C(=O)O | 68 |
| O=C(O)[C@H]1C[C@@H]1[C@@H]1CO1 | 158 |
| O=C1OCC[C@H]1[C@@H]1CO1 | 125 |
| C1=C[C@H]([C@H]2CO2)OOC1 | 479 |
| CC(=O)[C@H]1C[C@@H]1C(=O)O | 30 |
| CC(=O)C[C@H]1COC1=O | 60 |
| CC(=O)OC(=O)C1CC1 | 54 |
| CC(=O)O[C@H]1C[C@@H]1C=O | 108 |
| CC(=O)[C@H]1C=CCOO1 | 357 |